**Tautomeric equilibria (computed, gas phase, 298.15 K, ±0.5 kcal/mol)**

| tautomer A | tautomer B | ΔH (A to B) (kcal/mol) | ΔG (A to B) (kcal/mol) |
| --- | --- | --- | --- |
| O=C1CC(S)CN1F | OC1=CC(S)CN1F | 14.2 | 14.0 |
| CC(=O)Oc1ccc(C(N)=O)cc1CO | CC(=O)Oc1ccc(C(=N)O)cc1CO | 14.0 | 13.2 |
| CC(=O)Oc1ccc(C(N)=O)cc1CO | C=C(O)Oc1ccc(C(N)=O)cc1CO | 24.4 | 25.3 |
| CC(=O)Oc1ccc(C(N)=O)cc1CO | C=C(O)Oc1ccc(C(=N)O)cc1CO | 36.3 | 37.5 |
| NCCNC(=O)c1cccc([N+](=O)[O-])c1 | NCCN=C(O)c1cccc([N+](=O)[O-])c1 | 9.9 | 10.8 |
| COC(=S)Cc1ccco1 | COC(S)=Cc1ccco1 | 9.9 | 9.6 |
| CC1C(=O)NC(=O)C1c1ccc([N+](=O)[O-])cc1 | CC1C(=O)NC(O)=C1c1ccc([N+](=O)[O-])cc1 | 18.0 | 17.8 |
| CC1C(=O)NC(=O)C1c1ccc([N+](=O)[O-])cc1 | CC1C(O)=NC(=O)C1c1ccc([N+](=O)[O-])cc1 | 16.1 | 16.2 |
| CC1C(=O)NC(=O)C1c1ccc([N+](=O)[O-])cc1 | CC1C(O)=NC(O)=C1c1ccc([N+](=O)[O-])cc1 | 25.4 | 25.7 |
| CC1C(=O)NC(=O)C1c1ccc([N+](=O)[O-])cc1 | Cc1c(O)[nH]c(O)c1-c1ccc([N+](=O)[O-])cc1 | 31.0 | 30.0 |
| N#CCCC(=O)NCC(=O)O | N#CCCC(=O)NC=C(O)O | 20.4 | 21.6 |
| N#CCCC(=O)NCC(=O)O | N#CCCC(O)=NCC(=O)O | 13.5 | 14.9 |
| N#CCCC(=O)NCC(=O)O | N#CCCC(O)=NC=C(O)O | 31.2 | 32.2 |
| N#CCCC(=O)NCC(=O)O | N#CCC=C(O)NCC(=O)O | 25.0 | 26.4 |
| Nc1[nH]nnc1CCO | N=c1[nH][nH]nc1CCO | 17.6 | 18.4 |
| Nc1[nH]nnc1CCO | Nc1nn[nH]c1CCO | -0.7 | -1.1 |
| Nc1[nH]nnc1CCO | Nc1n[nH]nc1CCO | -5.5 | -5.5 |
| NCCC(=NO)Oc1ccccc1 | NCCC(N=O)Oc1ccccc1 | 17.4 | 17.7 |